# Calculated conformers (isolated molecules, atoms numbered as in the SMILES, hydrogens last, ±0.1 kcal/mol)

## CS[C@@H]1O[C@@H]1c1ccc([N+](=O)[O-])cc1

conformer: shape | relative energy (kcal/mol)
1: C1-S2-C3-O4 -86°; O4-C5-C6-C7 -6°; C8-C9-N10-O11 -180° | 0.00
2: C1-S2-C3-O4 153°; O4-C5-C6-C7 -8°; C8-C9-N10-O11 180° | 1.40
3: C1-S2-C3-O4 29°; O4-C5-C6-C7 39°; C8-C9-N10-O11 -179° | 2.29

## CS[C@@H]1O[C@@H]1c1cccs1

1: C1-S2-C3-O4 -88°; O4-C5-C6-C7 -9° | 0.00
2: C1-S2-C3-O4 -85°; O4-C5-C6-C7 161° | 0.07
3: C1-S2-C3-O4 144°; O4-C5-C6-C7 -15° | 1.12
4: C1-S2-C3-O4 146°; O4-C5-C6-C7 141° | 1.21

## CS[C@@H]1O[C@H]1c1cccs1

1: C1-S2-C3-O4 -80°; O4-C5-C6-C7 -160° | 0.00
2: C1-S2-C3-O4 -79°; O4-C5-C6-C7 13° | 0.58
3: C1-S2-C3-O4 168°; O4-C5-C6-C7 -158° | 1.78
4: C1-S2-C3-O4 167°; O4-C5-C6-C7 14° | 2.17

## C[Si](C)(C)[C@@H]1O[C@@H]1C(=O)O

1: C1-Si2-C5-O6 -5°; O6-C7-C8-O9 -23°; C7-C8-O10-H22 178° | 0.00
2: C1-Si2-C5-O6 143°; O6-C7-C8-O9 -175°; C7-C8-O10-H22 -2°; hydrogen bond O10-H···O6 2.02 Å | 0.24
3: C1-Si2-C5-O6 171°; O6-C7-C8-O9 -163°; C7-C8-O10-H22 179° | 1.55
4: C1-Si2-C5-O6 -86°; O6-C7-C8-O9 10°; C7-C8-O10-H22 2° | 6.16

## C[Si](C)(C)[C@@H]1O[C@H]1C(=O)O

1: C1-Si2-C5-O6 48°; O6-C7-C8-O9 -174°; C7-C8-O10-H22 -6°; hydrogen bond O10-H···O6 2.00 Å | 0.00
2: C1-Si2-C5-O6 48°; O6-C7-C8-O9 28°; C7-C8-O10-H22 -178° | 0.92
3: C1-Si2-C5-O6 -14°; O6-C7-C8-O9 -174°; C7-C8-O10-H22 -7°; hydrogen bond O10-H···O6 2.00 Å | 1.68

## C[Si](C)(C)[C@@H]1O[C@@H]1[C@H]1CO1

1: C1-Si2-C5-O6 160°; O6-C7-C8-C9 139° | 0.00
2: C1-Si2-C5-O6 158°; O6-C7-C8-C9 143° | 0.03
3: C1-Si2-C5-O6 -103°; O6-C7-C8-C9 -142° | 0.11
4: C1-Si2-C5-O6 -94°; O6-C7-C8-C9 10° | 0.62